**Conformers, computed (gas phase, atoms numbered as in the SMILES, hydrogens last, from a machine-learned potential, ±0.4 kJ/mol)**

NC(=O)[C@@H]1C=C(c2ccco2)C1:

conformer,shape,relative energy (kJ/mol)
1,H13-N1-C2-O3 -175°; N1-C2-C4-C5 19°; C5-C6-C7-C8 179°,0.0
2,H13-N1-C2-O3 -8°; N1-C2-C4-C5 20°; C5-C6-C7-C8 -1°,4.5
3,H13-N1-C2-O3 -178°; N1-C2-C4-C5 143°; C5-C6-C7-C8 -180°,8.6
4,H13-N1-C2-O3 -177°; N1-C2-C4-C5 -97°; C5-C6-C7-C8 -3°,9.2

C(=N/[C@@]12CCSC[C@@H]1NCS2)/NNC1(NC2CCCC2)CCC1:

conformer,shape,relative energy (kJ/mol)
1,C1-N2-C3-C4 70°; N2-C1-N12-N13 157°; C1-N12-N13-C14 -113°; N12-N13-C14-N15 69°; N13-C14-N15-C16 65°; N2 on C3 equatorial; S11 on C3 axial; N9 on C8 equatorial,0.0
2,C1-N2-C3-C4 70°; N2-C1-N12-N13 166°; C1-N12-N13-C14 91°; N12-N13-C14-N15 -166°; N13-C14-N15-C16 111°; N2 on C3 axial; S11 on C3 equatorial; N9 on C8 axial,22.1
3,C1-N2-C3-C4 70°; N2-C1-N12-N13 174°; C1-N12-N13-C14 125°; N12-N13-C14-N15 -71°; N13-C14-N15-C16 161°; N2 on C3 equatorial; S11 on C3 axial; N9 on C8 equatorial,22.8
4,C1-N2-C3-C4 167°; N2-C1-N12-N13 -173°; C1-N12-N13-C14 -143°; N12-N13-C14-N15 -60°; N13-C14-N15-C16 -68°; N2 on C3 axial; S11 on C3 equatorial; N9 on C8 axial,28.5
5,C1-N2-C3-C4 55°; N2-C1-N12-N13 23°; C1-N12-N13-C14 104°; N12-N13-C14-N15 -173°; N13-C14-N15-C16 -46°; N2 on C3 equatorial; S11 on C3 axial; N9 on C8 equatorial,36.2

C(=N\[C@@]12CCSC[C@@H]1NCS2)/NNC1(NC2CCCC2)CCC1:

conformer,shape,relative energy (kJ/mol)
1,C1-N2-C3-C4 120°; N2-C1-N12-N13 14°; C1-N12-N13-C14 -125°; N12-N13-C14-N15 53°; N13-C14-N15-C16 55°; hydrogen bond N13-H···N2 2.19 Å,0.0
2,C1-N2-C3-C4 106°; N2-C1-N12-N13 -152°; C1-N12-N13-C14 97°; N12-N13-C14-N15 51°; N13-C14-N15-C16 -157°,3.7
3,C1-N2-C3-C4 117°; N2-C1-N12-N13 15°; C1-N12-N13-C14 -106°; N12-N13-C14-N15 172°; N13-C14-N15-C16 179°,11.4
4,C1-N2-C3-C4 115°; N2-C1-N12-N13 -12°; C1-N12-N13-C14 113°; N12-N13-C14-N15 72°; N13-C14-N15-C16 64°; hydrogen bond N13-H···N2 2.18 Å,20.8
5,C1-N2-C3-C4 151°; N2-C1-N12-N13 -14°; C1-N12-N13-C14 120°; N12-N13-C14-N15 -50°; N13-C14-N15-C16 -60°; hydrogen bond N13-H···N2 2.17 Å,21.1

CN[C@@H]1[C@@H](C=O)CCC[C@@H]1/C=C\[C@@H]1CCCOC1:

conformer,shape,relative energy (kJ/mol)
1,C1-N2-C3-C4 -71°; C3-C4-C5-O6 136°; C9-C10-C11-C12 156°; C11-C12-C13-C14 -126°; N2 on C3 axial; C5 on C4 axial; C11 on C10 equatorial; C12 on C13 equatorial,0.0
2,C1-N2-C3-C4 -139°; C3-C4-C5-O6 132°; C9-C10-C11-C12 127°; C11-C12-C13-C14 58°; N2 on C3 axial; C5 on C4 axial; C11 on C10 equatorial; C12 on C13 equatorial,19.3
3,C1-N2-C3-C4 -127°; C3-C4-C5-O6 -2°; C9-C10-C11-C12 103°; C11-C12-C13-C14 7°; N2 on C3 axial; C5 on C4 axial; C11 on C10 equatorial; C12 on C13 equatorial,22.6
4,C1-N2-C3-C4 -135°; C3-C4-C5-O6 134°; C9-C10-C11-C12 141°; C11-C12-C13-C14 112°; N2 on C3 axial; C5 on C4 axial; C11 on C10 equatorial; C12 on C13 equatorial,25.7
5,C1-N2-C3-C4 -140°; C3-C4-C5-O6 134°; C9-C10-C11-C12 138°; C11-C12-C13-C14 115°; N2 on C3 axial; C5 on C4 axial; C11 on C10 equatorial; C12 on C13 equatorial,25.7

CN[C@@H]1[C@@H](C=O)CCC[C@@H]1/C=C\[C@H]1CCCOC1:

conformer,shape,relative energy (kJ/mol)
1,C1-N2-C3-C4 -178°; C3-C4-C5-O6 6°; C9-C10-C11-C12 82°; C11-C12-C13-C14 109°; N2 on C3 equatorial; C5 on C4 equatorial; C11 on C10 axial; C12 on C13 axial; hydrogen bond N2-H···O6 2.22 Å,0.0
2,C1-N2-C3-C4 44°; C3-C4-C5-O6 -123°; C9-C10-C11-C12 114°; C11-C12-C13-C14 80°; N2 on C3 equatorial; C5 on C4 equatorial; C11 on C10 axial; C12 on C13 axial,10.4
3,C1-N2-C3-C4 36°; C3-C4-C5-O6 19°; C9-C10-C11-C12 133°; C11-C12-C13-C14 143°; N2 on C3 equatorial; C5 on C4 equatorial; C11 on C10 axial; C12 on C13 axial,12.9
4,C1-N2-C3-C4 -74°; C3-C4-C5-O6 133°; C9-C10-C11-C12 133°; C11-C12-C13-C14 137°,26.5
5,C1-N2-C3-C4 -71°; C3-C4-C5-O6 132°; C9-C10-C11-C12 115°; C11-C12-C13-C14 124°,26.5

CN[C@@H]1[C@H](/C=C\[C@H]2CCCOC2)CCC[C@@H]1C=O:

conformer,shape,relative energy (kJ/mol)
1,C1-N2-C3-C4 -100°; C3-C4-C5-C6 102°; C5-C6-C7-C8 93°; C15-C16-C17-O18 -129°; N2 on C3 axial; C5 on C4 equatorial; C17 on C16 equatorial; C6 on C7 axial,0.0
2,C1-N2-C3-C4 -138°; C3-C4-C5-C6 113°; C5-C6-C7-C8 84°; C15-C16-C17-O18 134°; N2 on C3 axial; C5 on C4 equatorial; C17 on C16 equatorial; C6 on C7 axial,6.3
3,C1-N2-C3-C4 64°; C3-C4-C5-C6 88°; C5-C6-C7-C8 106°; C15-C16-C17-O18 -1°; N2 on C3 axial; C5 on C4 equatorial; C17 on C16 equatorial; C6 on C7 axial,11.1
4,C1-N2-C3-C4 -106°; C3-C4-C5-C6 109°; C5-C6-C7-C8 139°; C15-C16-C17-O18 -13°,17.4